Computed conformers (isolated molecules, atoms numbered as in the SMILES, hydrogens last, ±0.004 eV):

O=C[C@H]1C[C@@H]2CCO[C@]2(Cc2cccc3ncncc23)C1

conformer: shape, relative energy (eV)
1: O1-C2-C3-C4 -106°; O8-C9-C10-C11 67°; C9-C10-C11-C12 -80°, 0.000
2: O1-C2-C3-C4 -109°; O8-C9-C10-C11 68°; C9-C10-C11-C12 97°, 0.042
3: O1-C2-C3-C4 121°; O8-C9-C10-C11 55°; C9-C10-C11-C12 96°, 0.042
4: O1-C2-C3-C4 -3°; O8-C9-C10-C11 56°; C9-C10-C11-C12 96°, 0.044
5: O1-C2-C3-C4 120°; O8-C9-C10-C11 -68°; C9-C10-C11-C12 -97°, 0.067

O=C[C@H]1C[C@@H]2CCO[C@@]2(Cc2cccc3ncncc23)C1

1: O1-C2-C3-C4 3°; O8-C9-C10-C11 70°; C9-C10-C11-C12 -75°, 0.000
2: O1-C2-C3-C4 -114°; O8-C9-C10-C11 69°; C9-C10-C11-C12 -75°, 0.015
3: O1-C2-C3-C4 -114°; O8-C9-C10-C11 79°; C9-C10-C11-C12 99°, 0.030
4: O1-C2-C3-C4 2°; O8-C9-C10-C11 -61°; C9-C10-C11-C12 -102°, 0.035
5: O1-C2-C3-C4 3°; O8-C9-C10-C11 69°; C9-C10-C11-C12 -21°, 0.042

CCc1cc(N)c(O)c2nccc(Cl)c12

1: C1-C2-C3-C4 96°; C4-C5-N6-H22 -33°; C5-C7-O8-H24 -180°; hydrogen bond O8-H···N10 2.03 Å, 0.000
2: C1-C2-C3-C4 1°; C4-C5-N6-H22 33°; C5-C7-O8-H24 179°; hydrogen bond O8-H···N10 2.03 Å, 0.033

Clc1ccc(C2CC2)o1

1: C4-C5-C6-C7 -22°, 0.000
2: C4-C5-C6-C7 -35°, 0.043

CC(=O)N[C@H]1CC[C@]1(O)C(=O)N(C)C

1: C1-C2-N4-C5 175°; C2-N4-C5-C6 -47°; C7-C8-O9-H24 73°; C7-C8-C10-O11 -107°; C8-C10-N12-C13 180°; hydrogen bond O9-H···O3 1.79 Å, 0.000
2: C1-C2-N4-C5 175°; C2-N4-C5-C6 -46°; C7-C8-O9-H24 74°; C7-C8-C10-O11 -106°; C8-C10-N12-C13 177°; hydrogen bond O9-H···O3 1.79 Å, 0.000
3: C1-C2-N4-C5 174°; C2-N4-C5-C6 -46°; C7-C8-O9-H24 73°; C7-C8-C10-O11 -108°; C8-C10-N12-C13 180°; hydrogen bond O9-H···O3 1.79 Å, 0.001
4: C1-C2-N4-C5 -172°; C2-N4-C5-C6 -171°; C7-C8-O9-H24 144°; C7-C8-C10-O11 -97°; C8-C10-N12-C13 -4°; hydrogen bond O9-H···O3 1.88 Å, 0.069
5: C1-C2-N4-C5 2°; C2-N4-C5-C6 143°; C7-C8-O9-H24 150°; C7-C8-C10-O11 -108°; C8-C10-N12-C13 -178°, 0.131

CNc1cc(B(O)O)c2ccccc2c1

1: C1-N2-C3-C4 -168°; C4-C5-B6-O7 145°; C5-B6-O7-H21 -179°; C5-B6-O8-H22 -7°, 0.000
2: C1-N2-C3-C4 166°; C4-C5-B6-O7 -9°; C5-B6-O7-H21 178°; C5-B6-O8-H22 -179°, 0.108